# Calculated reaction enthalpies from bond strengths (isolated molecules, 298.15 K, bond dissociation enthalpies in kJ/mol, ±2 kJ/mol)

CC(C)(CCO)C(N)=O + Br (hydrogen bromide) -> OCBr + CC(C)(C)C(N)=O: ΔH 24 kJ/mol
  broken: C-C in CC(C)(CCO)C(N)=O 366, Br-H in Br (hydrogen bromide) 365
  formed: C-Br in OCBr 287, C-H in CC(C)(C)C(N)=O 420

CC(C)(CCO)C1CC1 + ClCl (chlorine) -> ClC1CC1 (chlorocyclopropane) + CC(C)(Cl)CCO: ΔH -101 kJ/mol
  broken: C-C in CC(C)(CCO)C1CC1 397, Cl-Cl in ClCl (chlorine) 242
  formed: C-Cl in ClC1CC1 (chlorocyclopropane) 384, C-Cl in CC(C)(Cl)CCO 356

CC(C)(CCO)S(C)(=O)=O + [H][H] (hydrogen) -> O (water) + CCC(C)(C)S(C)(=O)=O: ΔH -80 kJ/mol
  broken: O-C in CC(C)(CCO)S(C)(=O)=O 404, H-H in [H][H] (hydrogen) 435
  formed: O-H in O (water) 496, C-H in CCC(C)(C)S(C)(=O)=O 423

CC(C)(CCc1ccccc1)C(F)(F)F + Cl (hydrogen chloride) -> CC(C)(CCc1cccc(Cl)c1)C(F)(F)F + [H][H] (hydrogen): ΔH 61 kJ/mol
  broken: C-H in CC(C)(CCc1ccccc1)C(F)(F)F 471, Cl-H in Cl (hydrogen chloride) 431
  formed: C-Cl in CC(C)(CCc1cccc(Cl)c1)C(F)(F)F 406, H-H in [H][H] (hydrogen) 435

CC(C)(CCc1ccccc1)Cc1ccccc1 + Cl (hydrogen chloride) -> ClCc1ccccc1 (chloromethylbenzene) + CC(C)(C)Cc1ccccc1: ΔH 27 kJ/mol
  broken: C-C in CC(C)(CCc1ccccc1)Cc1ccccc1 324, Cl-H in Cl (hydrogen chloride) 431
  formed: C-Cl in ClCc1ccccc1 (chloromethylbenzene) 300, C-H in CC(C)(C)Cc1ccccc1 428

CC(C)(CCl)C(=O)O + C (methane) -> CCCl (chloroethane) + CC(C)C(=O)O: ΔH 15 kJ/mol
  broken: C-C in CC(C)(CCl)C(=O)O 326, C-H in C (methane) 438
  formed: C-C in CCCl (chloroethane) 373, C-H in CC(C)C(=O)O 376

CC(C)(CCl)C(F)(F)F + OO (hydrogen peroxide) -> CC(C)(O)C(F)(F)F + OCCl: ΔH -227 kJ/mol
  broken: C-C in CC(C)(CCl)C(F)(F)F 360, O-O in OO (hydrogen peroxide) 210
  formed: C-O in CC(C)(O)C(F)(F)F 401, C-O in OCCl 396